# Bonds broken and formed, calculated (gas phase, 298.15 K, bond dissociation enthalpies in kJ/mol, ±2 kJ/mol)

CC(C)c1ccc(F)o1 + Cl (hydrogen chloride) -> CC(Cl)c1ccc(F)o1 + C (methane)
Broken: C-C in CC(C)c1ccc(F)o1 308, Cl-H in Cl (hydrogen chloride) 431
Formed: C-Cl in CC(Cl)c1ccc(F)o1 285, C-H in C (methane) 438
ΔH = 739 - 723 = 16 kJ/mol